Calculated geometry (gas phase, Å, at the energy minimum)

C=CCO/C=C\N, C5H9NO

16
C=CCO/C=C\N C5H9NO
H -2.33 1.95 -0.44
H 0.75 -1.85 1.26
C -1.59 1.23 -0.11
H 2.88 -0.45 -0.20
C -1.39 0.06 -1.03
C 1.87 -0.74 0.01
O -0.39 -0.84 -0.59
C -0.94 1.41 1.03
N 1.64 -1.38 1.24
H 1.06 0.15 -1.74
H -0.20 0.71 1.38
H -1.15 2.28 1.65
C 0.89 -0.41 -0.84
H -1.16 0.41 -2.04
H 2.38 -1.99 1.52
H -2.31 -0.53 -1.09

Rotational constants (GHz): 4.636, 1.776, 1.480

C=CCO/C=C\O, C5H8O2

15
C=CCO/C=C\O C5H8O2
O -0.08 -0.30 -1.02
C 0.04 -1.33 1.18
C -0.10 -0.92 2.44
C 0.70 1.79 -1.68
C -0.83 -0.86 0.06
H 0.53 -1.29 3.23
H 1.21 2.72 -1.52
H 0.89 1.03 0.30
O 0.26 1.60 -2.95
H -1.57 -0.14 0.42
C 0.53 0.89 -0.71
H -0.87 -0.20 2.70
H -0.18 0.75 -2.98
H 0.82 -2.03 0.92
H -1.36 -1.71 -0.39

Rotational constants (GHz): 8.522, 1.209, 1.108

C=CCO/C=C/c1ccc(C(F)(F)F)cc1, C12H11F3O

27
C=CCO/C=C/c1ccc(C(F)(F)F)cc1 C12H11F3O
H -2.79 -2.19 -1.98
H 0.96 4.83 2.17
H 2.02 2.64 0.26
C 1.62 4.39 1.43
C 0.31 -1.96 0.30
C -1.93 -2.12 -1.34
C -0.19 -3.20 -0.06
F -1.12 -5.11 -2.35
H 3.28 4.67 0.16
C 0.26 0.51 0.28
H 1.28 0.49 0.63
O -0.00 2.88 0.64
C -0.43 1.65 0.27
H 2.81 6.12 1.21
C -1.81 -4.63 -1.31
F -3.10 -4.59 -1.69
H -1.47 1.70 -0.03
H 0.29 -4.10 0.29
H 1.18 -1.90 0.94
C -1.31 -3.28 -0.88
C 2.62 5.10 0.91
C 1.35 2.97 1.06
F -1.71 -5.54 -0.33
H 1.49 2.31 1.93
C -0.30 -0.78 -0.14
C -1.42 -0.88 -0.98
H -1.89 0.01 -1.37

Rotational constants (GHz): 2.228, 0.149, 0.145